# Bond dissociation enthalpies (calculated, gas phase, 298.15 K, ±0.02 eV)

## C=Cc1cccc(NCNC(C)=O)c1

bond: radicals formed; bond dissociation enthalpy (eV)
- C-C: [CH]=C + CC(=O)NCNc1c[c]ccc1; 5.021
- C-N: C=Cc1c[c]ccc1 + CC(=O)NC[NH]; 4.447
- C-N: C=Cc1cccc([NH])c1 + [CH2]NC(C)=O; 3.063
- C-N: [CH2]Nc1cccc(C=C)c1 + CC([NH])=O; 3.928
- C-N: C=Cc1cccc(NC[NH])c1 + C[C]=O; 4.272
- C-C: C=Cc1cccc(NCN[C]=O)c1 + [CH3]; 3.870
- C-H: [CH]=Cc1cccc(NCNC(C)=O)c1 + [H]; 4.796
- C-H: C=[C]c1cccc(NCNC(C)=O)c1 + [H]; 4.480
- C-H: C=Cc1[c]ccc(NCNC(C)=O)c1 + [H]; 4.919
- C-H: C=Cc1c[c]cc(NCNC(C)=O)c1 + [H]; 4.884
- C-H: C=Cc1cc[c]c(NCNC(C)=O)c1 + [H]; 4.930
- N-H: C=Cc1cccc([N]CNC(C)=O)c1 + [H]; 3.920
- C-H: C=Cc1cccc(N[CH]NC(C)=O)c1 + [H]; 4.064
- N-H: C=Cc1cccc(NC[N]C(C)=O)c1 + [H]; 4.670
- C-H: [CH2]C(=O)NCNc1cccc(C=C)c1 + [H]; 4.266
- C-H: C=Cc1[c]c(NCNC(C)=O)ccc1 + [H]; 4.821

## C=Cc1cccc(NCO)c1

- C-C: [CH]=C + OCNc1c[c]ccc1; 5.018
- C-N: C=Cc1c[c]ccc1 + [NH]CO; 4.381
- C-N: C=Cc1cccc([NH])c1 + [CH2]O; 3.240
- C-O: [CH2]Nc1cccc(C=C)c1 + [OH]; 3.898
- C-H: [CH]=Cc1cccc(NCO)c1 + [H]; 4.849
- C-H: C=[C]c1cccc(NCO)c1 + [H]; 4.474
- C-H: C=Cc1[c]ccc(NCO)c1 + [H]; 4.912
- C-H: C=Cc1c[c]cc(NCO)c1 + [H]; 4.877
- C-H: C=Cc1cc[c]c(NCO)c1 + [H]; 4.866
- N-H: C=Cc1cccc([N]CO)c1 + [H]; 3.898
- C-H: C=Cc1cccc(N[CH]O)c1 + [H]; 4.112
- O-H: C=Cc1cccc(NC[O])c1 + [H]; 4.617
- C-H: C=Cc1[c]c(NCO)ccc1 + [H]; 4.926

## C=Cc1cccc(NCS)c1

- C-C: [CH]=C + SCNc1c[c]ccc1; 5.029
- C-N: C=Cc1c[c]ccc1 + [NH]CS; 4.385
- C-N: C=Cc1cccc([NH])c1 + [CH2]S; 2.965
- C-S: [CH2]Nc1cccc(C=C)c1 + [SH]; 2.917
- C-H: [CH]=Cc1cccc(NCS)c1 + [H]; 4.805
- C-H: C=[C]c1cccc(NCS)c1 + [H]; 4.483
- C-H: C=Cc1[c]ccc(NCS)c1 + [H]; 4.921
- C-H: C=Cc1c[c]cc(NCS)c1 + [H]; 4.886
- C-H: C=Cc1cc[c]c(NCS)c1 + [H]; 4.886
- N-H: C=Cc1cccc([N]CS)c1 + [H]; 3.915
- C-H: C=Cc1cccc(N[CH]S)c1 + [H]; 3.870
- S-H: C=Cc1cccc(NC[S])c1 + [H]; 3.815
- C-H: C=Cc1[c]c(NCS)ccc1 + [H]; 4.838

## C=Cc1cccc(NCSC)c1

- C-C: [CH]=C + CSCNc1c[c]ccc1; 5.017
- C-N: C=Cc1c[c]ccc1 + CSC[NH]; 4.346
- C-N: C=Cc1cccc([NH])c1 + [CH2]SC; 2.860
- C-S: [CH2]Nc1cccc(C=C)c1 + C[S]; 2.801
- C-S: C=Cc1cccc(NC[S])c1 + [CH3]; 3.190
- C-H: [CH]=Cc1cccc(NCSC)c1 + [H]; 4.851
- C-H: C=[C]c1cccc(NCSC)c1 + [H]; 4.487
- C-H: C=Cc1[c]ccc(NCSC)c1 + [H]; 4.905
- C-H: C=Cc1c[c]cc(NCSC)c1 + [H]; 4.875
- C-H: C=Cc1cc[c]c(NCSC)c1 + [H]; 4.915
- N-H: C=Cc1cccc([N]CSC)c1 + [H]; 3.841
- C-H: C=Cc1cccc(N[CH]SC)c1 + [H]; 3.806
- C-H: [CH2]SCNc1cccc(C=C)c1 + [H]; 4.116
- C-H: C=Cc1[c]c(NCSC)ccc1 + [H]; 4.856

## CC(=O)CNc1cccc(-c2ccccc2)c1

- C-C: [CH3] + O=[C]CNc1cccc(-c2ccccc2)c1; 3.781
- C-C: C[C]=O + [CH2]Nc1cccc(-c2ccccc2)c1; 3.289
- C-N: [CH2]C(C)=O + [NH]c1cccc(-c2ccccc2)c1; 2.988
- C-N: CC(=O)C[NH] + [c]1cccc(-c2ccccc2)c1; 4.401
- C-C: CC(=O)CNc1c[c]ccc1 + [c]1ccccc1; 5.109
- C-H: [CH2]C(=O)CNc1cccc(-c2ccccc2)c1 + [H]; 4.170
- C-H: CC(=O)[CH]Nc1cccc(-c2ccccc2)c1 + [H]; 3.284
- N-H: CC(=O)C[N]c1cccc(-c2ccccc2)c1 + [H]; 3.914
- C-H: CC(=O)CNc1[c]ccc(-c2ccccc2)c1 + [H]; 4.930
- C-H: CC(=O)CNc1c[c]cc(-c2ccccc2)c1 + [H]; 4.874
- C-H: CC(=O)CNc1cc[c]c(-c2ccccc2)c1 + [H]; 4.928
- C-H: CC(=O)CNc1cccc(-c2[c]cccc2)c1 + [H]; 4.866
- C-H: CC(=O)CNc1cccc(-c2c[c]ccc2)c1 + [H]; 4.874
- C-H: CC(=O)CNc1cccc(-c2cc[c]cc2)c1 + [H]; 4.895
- C-H: CC(=O)CNc1[c]c(-c2ccccc2)ccc1 + [H]; 4.878

## CC(=O)CNc1cccc(Br)c1

- C-C: [CH3] + O=[C]CNc1cccc(Br)c1; 3.797
- C-C: C[C]=O + [CH2]Nc1cccc(Br)c1; 3.303
- C-N: [CH2]C(C)=O + [NH]c1cccc(Br)c1; 3.027
- C-N: CC(=O)C[NH] + Brc1c[c]ccc1; 4.425
- C-Br: CC(=O)CNc1c[c]ccc1 + [Br]; 3.574
- C-H: [CH2]C(=O)CNc1cccc(Br)c1 + [H]; 4.172
- C-H: CC(=O)[CH]Nc1cccc(Br)c1 + [H]; 3.325
- N-H: CC(=O)C[N]c1cccc(Br)c1 + [H]; 3.955
- C-H: CC(=O)CNc1[c]ccc(Br)c1 + [H]; 4.924
- C-H: CC(=O)CNc1c[c]cc(Br)c1 + [H]; 4.879
- C-H: CC(=O)CNc1cc[c]c(Br)c1 + [H]; 4.993
- C-H: CC(=O)CNc1[c]c(Br)ccc1 + [H]; 4.940

## CC(=O)CNc1cccc(C#N)c1

- C-C: [CH3] + N#Cc1cccc(NC[C]=O)c1; 3.781
- C-C: C[C]=O + [CH2]Nc1cccc(C#N)c1; 3.315
- C-N: [CH2]C(C)=O + N#Cc1cccc([NH])c1; 3.080
- C-N: CC(=O)C[NH] + N#Cc1c[c]ccc1; 4.466
- C-C: CC(=O)CNc1c[c]ccc1 + [C]#N; 5.825
- C-H: [CH2]C(=O)CNc1cccc(C#N)c1 + [H]; 4.171
- C-H: CC(=O)[CH]Nc1cccc(C#N)c1 + [H]; 3.371
- N-H: CC(=O)C[N]c1cccc(C#N)c1 + [H]; 4.026
- C-H: CC(=O)CNc1[c]ccc(C#N)c1 + [H]; 4.919
- C-H: CC(=O)CNc1c[c]cc(C#N)c1 + [H]; 4.906
- C-H: CC(=O)CNc1cc[c]c(C#N)c1 + [H]; 5.012
- C-H: CC(=O)CNc1[c]c(C#N)ccc1 + [H]; 4.965

## CC(=O)CNc1cccc(C(=O)O)c1

- C-C: [CH3] + O=[C]CNc1cccc(C(=O)O)c1; 3.797
- C-C: C[C]=O + [CH2]Nc1cccc(C(=O)O)c1; 3.307
- C-N: [CH2]C(C)=O + [NH]c1cccc(C(=O)O)c1; 3.045
- C-N: CC(=O)C[NH] + O=C(O)c1c[c]ccc1; 4.444
- C-C: CC(=O)CNc1c[c]ccc1 + O=[C]O; 4.655
- C-O: CC(=O)CNc1cccc([C]=O)c1 + [OH]; 4.744
- C-H: [CH2]C(=O)CNc1cccc(C(=O)O)c1 + [H]; 4.172
- C-H: CC(=O)[CH]Nc1cccc(C(=O)O)c1 + [H]; 3.326
- N-H: CC(=O)C[N]c1cccc(C(=O)O)c1 + [H]; 3.998
- C-H: CC(=O)CNc1[c]ccc(C(=O)O)c1 + [H]; 4.923
- C-H: CC(=O)CNc1c[c]cc(C(=O)O)c1 + [H]; 4.891
- C-H: CC(=O)CNc1cc[c]c(C(=O)O)c1 + [H]; 4.982
- O-H: CC(=O)CNc1cccc(C([O])=O)c1 + [H]; 4.734
- C-H: CC(=O)CNc1[c]c(C(=O)O)ccc1 + [H]; 4.949